## Calculated bonds broken and formed (gas phase, 298.15 K, bond dissociation enthalpies in kcal/mol, machine-learned potential, ±0.6 kcal/mol)

Cc1cnccc1C(N)=O + CCl -> CC(N)=O + Cc1cnccc1Cl; broken C-C in Cc1cnccc1C(N)=O 97.9, C-Cl in CCl 83.6; formed C-C in CC(N)=O 87.7, C-Cl in Cc1cnccc1Cl 96.8; ΔH 181.5 - 184.5 = -3.0 kcal/mol

O=[N+]([O-])c1cc2ccc(S)cc2o1 + [H][H] -> O=[N+]([O-])c1cc2ccccc2o1 + S; broken C-S in O=[N+]([O-])c1cc2ccc(S)cc2o1 87.9, H-H in [H][H] 104.1; formed C-H in O=[N+]([O-])c1cc2ccccc2o1 113.4, S-H in S 90.9; ΔH 192.0 - 204.3 = -12.3 kcal/mol